Geometry and vibrations, calculated (isolated molecules, Å, at the energy minimum)

OCC[C@H]1CNC[C@@H]2CCC[C@@H]12, C10H19NO

31
OCC[C@H]1CNC[C@@H]2CCC[C@@H]12 C10H19NO
O -0.72 -0.22 -2.90
C -0.30 -1.32 -2.14
C 1.09 -1.19 -1.54
C 1.38 -0.10 -0.49
C 1.36 1.34 -1.02
N -0.00 1.86 -1.16
C -0.71 1.93 0.12
C -0.84 0.52 0.65
C -1.42 0.33 2.04
C -0.91 -1.07 2.48
C 0.21 -1.44 1.49
C 0.54 -0.12 0.79
H -0.63 0.58 -2.35
H -0.29 -2.18 -2.81
H -1.03 -1.55 -1.35
H 1.79 -1.04 -2.36
H 1.34 -2.15 -1.09
H 2.42 -0.28 -0.19
H 1.85 1.38 -1.99
H 1.94 1.96 -0.32
H 0.03 2.77 -1.59
H -0.16 2.54 0.85
H -1.68 2.39 -0.05
H -1.44 -0.05 -0.07
H -2.51 0.40 2.07
H -1.03 1.10 2.71
H -1.71 -1.80 2.45
H -0.54 -1.04 3.50
H 1.08 -1.88 1.98
H -0.15 -2.17 0.76
H 1.07 0.50 1.52

Vibrational wavenumbers, cm⁻¹: 55, 85, 136, 170, 216, 223, 275, 305, 335, 378, 396, 451, 481, 509, 578, 623, 728, 749, 774, 803, 818, 866, 895, 897, 913, 929, 961, 973, 998, 1021, 1035, 1042, 1080, 1103, 1112, 1137, 1146, 1163, 1180, 1200, 1203, 1237, 1247, 1257, 1273, 1292, 1294, 1314, 1327, 1331, 1336, 1350, 1365, 1373, 1395, 1402, 1417, 1421, 1430, 1473, 1479, 1494, 1499, 1502, 1510, 1518, 1521, 1527, 2945, 2954, 2958, 2997, 3007, 3022, 3034, 3050, 3054, 3062, 3067, 3073, 3081, 3082, 3090, 3099, 3118, 3478, 3533
Zero-point energy: 755.0 kJ/mol
Entropy at 298.15 K (vibrations below 60 cm^-1 counted as 60): 426.4 J/(mol K)
Rotational constants (GHz): 1.308, 0.796, 0.676

OCC[C@H]1CNCC[C@H]2CCCC[C@H]21, C12H23NO

37
OCC[C@H]1CNCC[C@H]2CCCC[C@H]21 C12H23NO
O 0.21 -3.54 1.53
C -0.80 -2.63 1.94
C -1.44 -2.04 0.70
C -0.48 -1.25 -0.19
C -1.10 -1.17 -1.59
N -0.45 -0.23 -2.49
C 1.01 -0.21 -2.45
C 1.51 0.86 -1.48
C 1.31 0.57 0.01
C 1.69 1.80 0.84
C 0.65 2.92 0.74
C -0.74 2.42 1.11
C -1.13 1.20 0.28
C -0.09 0.10 0.43
H 0.61 -3.92 2.31
H -0.37 -1.84 2.56
H -1.56 -3.14 2.53
H -1.86 -2.87 0.12
H -2.27 -1.41 1.00
H 0.44 -1.85 -0.27
H -1.11 -2.19 -1.99
H -2.15 -0.86 -1.49
H -0.76 -0.42 -3.43
H 1.44 -1.19 -2.20
H 1.37 0.04 -3.45
H 2.58 1.01 -1.64
H 1.01 1.79 -1.76
H 2.00 -0.24 0.27
H 2.67 2.17 0.53
H 1.79 1.50 1.89
H 0.63 3.32 -0.27
H 0.94 3.74 1.40
H -1.47 3.22 0.99
H -0.75 2.14 2.17
H -1.22 1.48 -0.77
H -2.11 0.84 0.59
H 0.00 -0.09 1.51

Vibrational wavenumbers, cm⁻¹: 29, 71, 124, 133, 157, 180, 206, 224, 256, 289, 307, 311, 351, 373, 386, 431, 470, 480, 512, 532, 596, 612, 741, 768, 806, 834, 844, 866, 885, 912, 922, 937, 953, 986, 1003, 1020, 1046, 1057, 1060, 1075, 1093, 1102, 1108, 1114, 1152, 1165, 1181, 1189, 1205, 1236, 1244, 1260, 1273, 1286, 1292, 1297, 1308, 1329, 1336, 1339, 1350, 1365, 1370, 1374, 1388, 1389, 1401, 1404, 1415, 1428, 1431, 1456, 1475, 1480, 1488, 1492, 1494, 1500, 1508, 1513, 1520, 1530, 2955, 2972, 2978, 2997, 3009, 3010, 3015, 3021, 3024, 3025, 3030, 3032, 3046, 3053, 3060, 3067, 3070, 3074, 3075, 3082, 3089, 3554, 3859
Zero-point energy: 903.9 kJ/mol
Entropy at 298.15 K (vibrations below 60 cm^-1 counted as 60): 477.2 J/(mol K)
Rotational constants (GHz): 0.856, 0.530, 0.434

OCC[C@H]1CNCC[C@@H]2CCCC[C@H]21, C12H23NO

37
OCC[C@H]1CNCC[C@@H]2CCCC[C@H]21 C12H23NO
O 3.30 -0.36 1.55
C 2.64 -1.51 1.03
C 2.20 -1.20 -0.38
C 1.23 -0.02 -0.49
C 1.01 0.38 -1.96
N 0.94 1.81 -2.21
C -0.23 2.50 -1.69
C -0.65 2.22 -0.24
C -1.16 0.79 -0.04
C -2.29 0.70 0.98
C -2.90 -0.69 0.99
C -1.84 -1.76 1.21
C -0.68 -1.62 0.23
C -0.07 -0.22 0.32
H 3.59 -0.55 2.44
H 1.78 -1.76 1.66
H 3.32 -2.37 1.02
H 3.10 -0.96 -0.96
H 1.78 -2.10 -0.83
H 1.75 0.83 -0.03
H 1.85 -0.00 -2.55
H 0.11 -0.09 -2.36
H 1.77 2.24 -1.83
H -0.05 3.57 -1.82
H -1.08 2.25 -2.33
H -1.45 2.92 0.01
H 0.17 2.44 0.45
H -1.59 0.48 -1.00
H -1.91 0.95 1.97
H -3.06 1.44 0.74
H -3.68 -0.77 1.75
H -3.39 -0.87 0.02
H -2.28 -2.76 1.13
H -1.45 -1.67 2.23
H 0.06 -2.39 0.45
H -1.02 -1.81 -0.79
H 0.19 -0.05 1.37

Vibrational wavenumbers, cm⁻¹: 53, 79, 111, 125, 168, 190, 237, 245, 264, 300, 305, 323, 352, 361, 405, 421, 452, 475, 523, 531, 552, 623, 747, 782, 819, 834, 843, 853, 898, 904, 911, 948, 962, 981, 1005, 1016, 1037, 1055, 1074, 1084, 1096, 1103, 1118, 1121, 1137, 1147, 1172, 1188, 1203, 1222, 1239, 1264, 1271, 1278, 1286, 1304, 1317, 1327, 1337, 1342, 1356, 1371, 1375, 1379, 1384, 1385, 1393, 1399, 1404, 1409, 1412, 1454, 1483, 1486, 1490, 1491, 1492, 1497, 1498, 1508, 1516, 1530, 2971, 2982, 3009, 3010, 3010, 3012, 3015, 3015, 3019, 3026, 3032, 3039, 3052, 3057, 3063, 3068, 3069, 3075, 3076, 3079, 3088, 3515, 3860
Zero-point energy: 904.2 kJ/mol
Entropy at 298.15 K (vibrations below 60 cm^-1 counted as 60): 475.1 J/(mol K)
Rotational constants (GHz): 0.741, 0.606, 0.404